Tautomeric equilibria, computed (isolated molecules, 298.15 K, from a machine-learned potential, ±1.9 kJ/mol)

tautomer A: tautomer B | ΔH (A to B) (kJ/mol) | ΔG (A to B) (kJ/mol)
C=NOC(=O)CBr: C=NOC(O)=CBr | 80 | 80
NC(=O)C1CC(C=O)CO1: NC(O)=C1CC(C=O)CO1 | 105 | 104
NC(=O)C1CC(C=O)CO1: NC(=O)C1CC(=CO)CO1 | 35 | 32
NC(=O)C1CC(C=O)CO1: N=C(O)C1CC(=CO)CO1 | 87 | 87
NC(=O)C1CC(C=O)CO1: NC(O)=C1CC(=CO)CO1 | 139 | 138